Calculated positions (Å), relaxed molecules. Atoms in the order of the SMILES, hydrogens last

{"atoms": ["C", "C", "O", "C", "C", "O", "O", "C", "C", "C", "C", "C", "S", "H", "H", "H", "H", "H", "H", "H", "H", "H", "H"],
 "positions": [[-2.567, 0.738, -2.193], [-2.061, 2.016, -1.587], [-2.167, 3.089, -2.134], [-1.414, 1.922, -0.215], [-0.056, 1.267, -0.265], [0.435, 0.743, -1.231], [0.543, 1.352, 0.932], [1.828, 0.692, 1.026], [1.679, -0.772, 1.253], [1.743, -1.774, 0.323], [1.526, -3.06, 0.885], [1.295, -3.007, 2.231], [1.346, -1.402, 2.818], [-3.005, 0.942, -3.164], [-3.313, 0.29, -1.535], [-1.742, 0.035, -2.288], [-1.309, 2.922, 0.201], [-2.034, 1.334, 0.465], [2.316, 1.184, 1.862], [2.386, 0.872, 0.111], [1.928, -1.582, -0.723], [1.539, -3.979, 0.321], [1.103, -3.822, 2.907]]}

Bonds of each atom but hydrogen, with their lengths:
C1: C2 1.502, H14 1.085, H15 1.091, H16 1.088
C2: C1 1.502, O3 1.209, C4 1.520
O3: C2 1.209
C4: C2 1.520, C5 1.509, H17 1.088, H18 1.092
C5: C4 1.509, O6 1.204, O7 1.341
O6: C5 1.204
O7: C5 1.341, C8 1.448
C8: O7 1.448, C9 1.489, H19 1.086, H20 1.087
C9: C8 1.489, C10 1.369, S13 1.720
C10: C9 1.369, C11 1.420, H21 1.079
C11: C10 1.420, C12 1.367, H22 1.078
C12: C11 1.367, S13 1.710, H23 1.076
S13: C9 1.720, C12 1.710

Double bonds: C2=O3, C5=O6
Aromatic bonds: C9:C10, C9:S13, C10:C11, C11:C12, C12:S13

SMILES: CC(=O)CC(=O)OCc1cccs1

---

{"atoms": ["C", "O", "C", "C", "C", "N", "N", "O", "O", "C", "O", "C", "H", "H", "H", "H", "H", "H", "H", "H", "H", "H"],
 "positions": [[-2.177, -0.094, -1.798], [-1.277, 0.591, -0.95], [0.083, 0.311, -1.214], [0.893, 1.307, -0.409], [0.609, 1.147, 1.073], [0.856, -0.248, 1.473], [0.84, -0.448, 2.881], [0.395, 0.467, 3.55], [1.315, -1.482, 3.281], [0.326, -1.316, 0.706], [-0.137, -2.314, 1.187], [0.464, -1.1, -0.783], [-2.188, -1.167, -1.601], [-3.165, 0.309, -1.596], [-1.927, 0.076, -2.848], [0.283, 0.429, -2.285], [1.954, 1.158, -0.61], [0.626, 2.321, -0.702], [1.273, 1.774, 1.661], [-0.418, 1.425, 1.298], [1.508, -1.283, -1.045], [-0.139, -1.862, -1.271]]}

Bonds of each atom but hydrogen, with their lengths:
C1: O2 1.414, H13 1.091, H14 1.086, H15 1.093
O2: C1 1.414, C3 1.413
C3: O2 1.413, C4 1.515, C12 1.524, H16 1.096
C4: C3 1.515, C5 1.517, H17 1.090, H18 1.089
C5: C4 1.517, N6 1.472, H19 1.086, H20 1.087
N6: C5 1.472, N7 1.422, C10 1.418
N7: N6 1.422, O8 1.218, O9 1.206
O8: N7 1.218
O9: N7 1.206
C10: N6 1.418, O11 1.201, C12 1.511
O11: C10 1.201
C12: C3 1.524, C10 1.511, H21 1.092, H22 1.087

Double bonds: N7=O8, C10=O11

SMILES: CO[C@H]1CCN([N+](=O)[O-])C(=O)C1